# Computed vibrations (gas phase, harmonic)

## CP(C)[C@@H]1NC(=O)[C@@H]1CCl, C6H11ClNOP

Harmonic vibrations (cm^-1): 44, 68, 92, 122, 154, 184, 208, 219, 231, 243, 288, 343, 352, 445, 554, 643, 688, 715, 729, 744, 790, 830, 866, 894, 919, 955, 970, 984, 1017, 1134, 1156, 1188, 1215, 1266, 1290, 1299, 1315, 1331, 1374, 1382, 1467, 1472, 1477, 1485, 1487, 1851, 3020, 3023, 3028, 3095, 3106, 3110, 3115, 3126, 3142, 3161, 3620
Zero-point energy: 436.8 kJ/mol
Entropy at 298.15 K (vibrations below 60 cm^-1 counted as 60): 454.9 J/(mol K)
Rotational constants (GHz): 1.006, 0.914, 0.518

## CP(C)[C@@H]1NC(=O)[C@H]1CCl, C6H11ClNOP

Harmonic vibrations (cm^-1): 36, 65, 85, 105, 162, 174, 192, 215, 230, 250, 302, 338, 376, 431, 527, 652, 681, 710, 735, 764, 790, 825, 883, 893, 925, 952, 967, 992, 1035, 1124, 1152, 1180, 1202, 1270, 1289, 1303, 1321, 1336, 1362, 1384, 1463, 1470, 1476, 1483, 1492, 1848, 3032, 3035, 3039, 3088, 3117, 3122, 3124, 3128, 3129, 3156, 3615
Zero-point energy: 436.8 kJ/mol
Entropy at 298.15 K (vibrations below 60 cm^-1 counted as 60): 457.4 J/(mol K)
Rotational constants (GHz): 1.010, 0.864, 0.532